Computed heats of reaction (isolated molecules, 298.15 K, ±0.6 kcal/mol)

{"reaction": "O=P(O)(O)CC(F)(F)F + chlorine, ClCl = O=P(O)(O)C(Cl)C(F)(F)F + hydrogen chloride, Cl", "heat_of_reaction_kcal_per_mol": -19.7, "gibbs_energy_of_reaction_kcal_per_mol": -18.6}
{"reaction": "O=P(O)(O)CC(F)(F)F + methane, C = CCP(=O)(O)O + fluoroform, FC(F)F", "heat_of_reaction_kcal_per_mol": 4.3, "gibbs_energy_of_reaction_kcal_per_mol": 2.0}
{"reaction": "O=P(O)(O)CC(F)(F)F + methane, C = CC(F)(F)F + methylphosphonic acid, CP(=O)(O)O", "heat_of_reaction_kcal_per_mol": -5.2, "gibbs_energy_of_reaction_kcal_per_mol": -7.2}